Distorted molecules: calculated positions (Å), relaxed positions (Å), forces (eV/Å, ±0.009) and work on the way back, half of force times distance (eV); atoms in the order of the SMILES, hydrogens last

## NC[C@@H]1CCC=C[C@H]1Cl

atom	x (Å)	y (Å)	z (Å)	x0 (Å)	y0 (Å)	z0 (Å)	Fx (eV/Å)	Fy (eV/Å)	Fz (eV/Å)	work (eV)
N1	1.398	1.738	-1.066	1.474	1.741	-1.145	4.963	-2.477	-5.839	0.416
C2	0.471	0.852	-1.785	0.502	0.822	-1.736	3.025	-3.247	1.589	0.135
C3	-0.070	-0.063	-0.684	-0.118	-0.079	-0.674	-5.009	-2.019	-2.518	0.124
C4	-0.802	0.769	0.391	-0.851	0.721	0.400	-2.617	-0.502	-1.790	0.068
C5	-1.493	-0.064	1.440	-1.618	-0.202	1.339	-1.672	-6.115	-6.240	0.842
C6	-0.781	-1.387	1.773	-0.754	-1.338	1.800	-0.365	2.571	0.750	0.068
C7	0.374	-1.672	1.189	0.395	-1.670	1.208	-1.585	0.462	-0.287	-0.019
C8	0.843	-0.991	-0.033	0.922	-0.961	0.001	4.156	1.692	1.257	0.211
Cl9	1.535	-2.213	-1.123	1.521	-2.205	-1.169	0.022	-0.239	-0.467	0.010
H10	0.969	2.455	-0.655	1.009	2.521	-0.701	-2.234	3.532	1.740	0.032
H11	2.019	2.136	-1.917	2.071	2.129	-1.860	-1.560	-0.654	3.033	0.048
H12	1.006	0.157	-2.567	1.025	0.202	-2.463	-0.670	1.623	1.495	0.108
H13	-0.249	1.391	-2.261	-0.309	1.334	-2.266	-2.422	1.148	-1.337	0.043
H14	-0.863	-0.887	-1.254	-0.840	-0.737	-1.167	1.438	2.429	1.452	0.262
H15	-1.623	1.455	-0.169	-1.530	1.432	-0.076	2.284	-1.037	1.560	0.191
H16	-0.056	1.201	0.973	-0.125	1.298	0.979	1.368	2.040	0.422	0.053
H17	-1.841	0.381	2.224	-1.986	0.353	2.204	-1.382	3.030	4.799	0.010
H18	-2.517	-0.495	0.974	-2.503	-0.600	0.833	1.722	1.023	0.657	-0.088
H19	-1.157	-1.885	2.667	-1.084	-1.906	2.661	0.291	-0.187	-0.321	0.014
H20	0.881	-2.480	1.582	0.995	-2.484	1.593	1.414	-1.606	0.240	0.085
H21	1.752	-0.291	0.220	1.806	-0.371	0.239	-1.166	-1.469	-0.195	0.025

Sum of the work: 2.636 eV. Energy above the relaxed shape: 2.706 eV

## ClCc1cncs1

atom	x (Å)	y (Å)	z (Å)	x0 (Å)	y0 (Å)	z0 (Å)	Fx (eV/Å)	Fy (eV/Å)	Fz (eV/Å)	work (eV)
Cl1	-0.257	-2.801	-0.775	-0.257	-2.801	-0.775	0.023	-0.031	-0.018	0.000
C2	-1.112	-1.258	-0.442	-1.112	-1.258	-0.442	4.352	1.404	-4.301	0.000
C3	-0.188	-0.197	0.020	-0.188	-0.197	0.020	0.057	0.063	-0.068	0.000
C4	0.181	0.932	-0.654	0.181	0.932	-0.654	0.013	-0.001	0.020	0.000
N5	1.049	1.770	-0.004	1.049	1.770	-0.004	0.019	-0.004	0.025	0.000
C6	1.345	1.277	1.164	1.345	1.277	1.164	-0.025	0.010	-0.020	0.000
S7	0.595	-0.222	1.549	0.595	-0.222	1.549	0.013	0.001	0.009	0.000
H8	-1.586	-0.954	-1.371	-1.586	-0.954	-1.371	0.077	0.021	-0.042	0.000
H9	-1.785	-1.464	0.204	-1.876	-1.492	0.292	-4.523	-1.458	4.403	0.420
H10	-0.166	1.190	-1.642	-0.166	1.190	-1.642	-0.004	-0.003	-0.004	0.000
H11	2.015	1.754	1.863	2.015	1.754	1.863	-0.002	-0.003	-0.004	0.000

Sum of the work: 0.420 eV. Energy above the relaxed shape: 0.370 eV

## CC(C)(C)C/C(O)=C/Oc1ccccc1

atom	x (Å)	y (Å)	z (Å)	x0 (Å)	y0 (Å)	z0 (Å)	Fx (eV/Å)	Fy (eV/Å)	Fz (eV/Å)	work (eV)
C1	-1.321	0.443	-1.876	-1.306	0.475	-1.869	-0.172	1.456	-0.346	0.021
C2	-2.079	-0.823	-1.538	-2.063	-0.814	-1.565	1.045	-0.322	-1.546	0.028
C3	-1.451	-1.987	-2.386	-1.463	-1.964	-2.371	-1.169	1.732	1.217	0.036
C4	-3.529	-0.659	-1.978	-3.528	-0.645	-1.963	-0.513	-0.079	1.691	0.012
C5	-1.990	-1.095	-0.041	-2.030	-1.108	-0.050	-1.753	-0.746	-0.074	0.040
C6	-0.672	-1.204	0.588	-0.680	-1.192	0.573	0.510	1.785	0.274	0.007
O7	0.026	-2.299	0.217	0.029	-2.316	0.268	1.238	-0.145	1.037	0.030
C8	-0.159	-0.219	1.375	-0.181	-0.258	1.385	-0.508	-2.375	-0.785	0.048
O9	1.063	-0.499	1.963	1.055	-0.480	1.967	0.083	0.714	0.071	0.007
C10	1.956	0.536	1.890	1.971	0.542	1.889	1.954	0.338	0.564	0.015
C11	1.850	1.612	1.010	1.845	1.609	1.007	-1.518	-1.296	-0.039	0.006
C12	2.817	2.579	0.992	2.830	2.593	0.992	1.194	0.554	0.573	0.012
C13	3.917	2.511	1.833	3.929	2.512	1.834	0.034	-0.333	0.075	0.000
C14	4.042	1.411	2.702	4.046	1.430	2.703	1.685	2.130	-0.196	0.024
C15	3.125	0.453	2.741	3.071	0.445	2.737	-3.673	-2.272	-0.657	0.110
H16	-1.428	0.738	-2.953	-1.397	0.724	-2.927	0.011	-0.369	0.867	0.014
H17	-1.688	1.303	-1.267	-1.703	1.311	-1.289	0.105	-0.482	-0.401	0.002
H18	-0.259	0.371	-1.663	-0.246	0.374	-1.637	0.178	-0.189	-0.002	0.001
H19	-1.985	-2.863	-2.124	-1.971	-2.902	-2.148	-0.346	-1.145	-0.052	0.021
H20	-0.434	-2.075	-2.139	-0.406	-2.098	-2.154	1.277	-0.335	0.186	0.020
H21	-1.567	-1.735	-3.413	-1.573	-1.764	-3.439	-0.106	-0.034	-0.868	0.012
H22	-4.072	-1.599	-1.720	-4.096	-1.551	-1.747	0.088	0.750	-0.290	0.021
H23	-3.979	0.199	-1.408	-3.990	0.183	-1.423	0.148	-0.791	-0.561	0.010
H24	-3.616	-0.458	-3.036	-3.612	-0.442	-3.031	0.036	-0.013	-0.258	-0.001
H25	-2.525	-2.047	0.137	-2.559	-2.046	0.138	0.154	0.212	0.021	-0.003
H26	-2.605	-0.336	0.445	-2.581	-0.317	0.462	0.234	0.143	0.248	0.006
H27	0.847	-2.281	0.768	0.860	-2.266	0.756	-0.765	-0.126	-0.706	-0.002
H28	-0.735	0.618	1.696	-0.712	0.637	1.672	-0.056	0.473	0.223	0.001
H29	0.991	1.671	0.334	1.001	1.663	0.336	0.353	-0.009	0.266	0.002
H30	2.720	3.406	0.333	2.732	3.425	0.307	-0.088	0.513	-0.493	0.011
H31	4.692	3.265	1.820	4.689	3.279	1.814	-0.130	0.033	-0.044	0.001
H32	4.888	1.371	3.364	4.901	1.353	3.360	0.237	-0.062	0.110	0.002
H33	3.149	-0.409	3.408	3.141	-0.397	3.411	0.233	0.294	-0.112	0.001

Sum of the work: 0.512 eV. Energy above the relaxed shape: 0.513 eV